# Reaction energies, computed (gas phase, 298.15 K, machine-learned potential, ±3 kJ/mol)

reaction: reaction enthalpy (kJ/mol)
CCc1cccc(CCOC(C)=O)c1 = C=Cc1cccc(CCOC(C)=O)c1 + hydrogen ([H][H]): 118
COC(C)(O)c1cccc(NC(=O)CCl)c1 = CC(=O)c1cccc(NC(=O)CCl)c1 + methanol (CO): 31